## Deprotonation enthalpies, computed (gas phase, 298.15 K, ±1.9 kJ/mol)

### C[Si](C)(C)CC(=N)N

ion formed: atom | deprotonation enthalpy (kJ/mol)
- C[Si](C)(C)CC(=N)[NH-]: N | 1520.4

### Cc1ccc(CC(=N)N)cc1

- Cc1ccc(CC(=N)[NH-])cc1: N | 1520.5

### N#CCCC(=N)N

- N#CCCC(=N)[NH-]: N | 1482.9
- N#C[CH-]CC(=N)N: C | 1520.4

### N=C(N)CB(O)O

- N=C(N)CB([O-])O: O | 1459.2
- N=C([NH-])CB(O)O: N | 1471.0